# Calculated reaction energies (gas phase, 298.15 K, machine-learned potential, ±3 kJ/mol)

reaction	heat of reaction (kJ/mol)
COC(=O)c1cnccc1C#N + O[N+](=O)[O-] → COC(=O)c1cnc([N+](=O)[O-])cc1C#N + O	-106
COC(=O)c1cnccc1C#N + ClCl → COC(=O)c1cnc(Cl)cc1C#N + Cl	-123
COC(=O)c1cnccc1C#N + O → COC(=O)c1cnccc1C(N)=O	-80
COC(=O)c1cnccc1C#N + C → COC=O + Cc1cnccc1C#N	17
COC(=O)c1cnccc1C(=O)O + C → COC=O + Cc1cnccc1C(=O)O	17
COC(=O)c1cnccc1C(=O)O + ClCl → O=C(O)c1ccncc1C(=O)OCCl + Cl	-114
COC(=O)c1cnccc1C(=O)O + O[N+](=O)[O-] → COC(=O)c1cncc([N+](=O)[O-])c1C(=O)O + O	-98
COC(=O)c1cnccc1C(=O)O + C → COC(=O)c1cnccc1C + O=CO	12